# Heats of reaction (calculated, gas phase, 298.15 K, from a machine-learned potential, ±0.8 kcal/mol)

{"reaction": "C#CC(c1ccccc1)P(C)C + O[N+](=O)[O-] ⇌ C#CC(c1cccc([N+](=O)[O-])c1)P(C)C + O", "heat_of_reaction_kcal_per_mol": -30.8}
{"reaction": "C#CC(c1ccccc1)P(C)C + ClCl ⇌ C#CC(c1ccccc1)P(C)CCl + Cl", "heat_of_reaction_kcal_per_mol": -27.0}
{"reaction": "C#CC(c1ccccc1)P(C)C + ClCl ⇌ C#CC(Cl)(c1ccccc1)P(C)C + Cl", "heat_of_reaction_kcal_per_mol": -26.2}
{"reaction": "C#CC(c1ccccc1)P(C)C + C ⇌ C#CCP(C)C + Cc1ccccc1", "heat_of_reaction_kcal_per_mol": 3.5}
{"reaction": "C#CC(c1ccccc1)c1ccco1 + O[N+](=O)[O-] ⇌ C#CC(c1ccc([N+](=O)[O-])cc1)c1ccco1 + O", "heat_of_reaction_kcal_per_mol": -30.8}
{"reaction": "C#CC(c1ccccc1)c1ccco1 + ClCl ⇌ C#CC(c1ccccc1)c1cc(Cl)co1 + Cl", "heat_of_reaction_kcal_per_mol": -26.9}
{"reaction": "C#CC(c1ccccc1)c1ccco1 + C ⇌ C#CCc1ccccc1 + Cc1ccco1", "heat_of_reaction_kcal_per_mol": 0.9}
{"reaction": "C#CC(c1ccccc1)c1ccco1 + ClCl ⇌ C#CC(Cl)(c1ccccc1)c1ccco1 + Cl", "heat_of_reaction_kcal_per_mol": -25.6}
{"reaction": "C#CCC(C)c1ccccc1 + ClCl ⇌ C#CCC(C)c1ccc(Cl)cc1 + Cl", "heat_of_reaction_kcal_per_mol": -29.4}
{"reaction": "C#CCC(C)c1ccccc1 + ClCl ⇌ C#CCC(C)(Cl)c1ccccc1 + Cl", "heat_of_reaction_kcal_per_mol": -30.2}
{"reaction": "C#CCC(C)c1ccccc1 + O[N+](=O)[O-] ⇌ C#CCC(C)c1ccccc1[N+](=O)[O-] + O", "heat_of_reaction_kcal_per_mol": -27.9}
{"reaction": "C#CCC(C)c1ccccc1 + [H][H] ⇌ C=CCC(C)c1ccccc1", "heat_of_reaction_kcal_per_mol": -39.9}
{"reaction": "C#CCC(c1ccccc1)c1ccc(C)cc1 + [H][H] ⇌ C=CCC(c1ccccc1)c1ccc(C)cc1", "heat_of_reaction_kcal_per_mol": -40.3}
{"reaction": "C#CCC(c1ccccc1)c1ccc(C)cc1 + ClCl ⇌ C#CCC(c1ccc(C)cc1)c1ccccc1Cl + Cl", "heat_of_reaction_kcal_per_mol": -29.9}
{"reaction": "C#CCC(c1ccccc1)c1ccc(C)cc1 + ClCl ⇌ C#CCC(c1ccc(C)cc1)c1cccc(Cl)c1 + Cl", "heat_of_reaction_kcal_per_mol": -29.8}
{"reaction": "C#CCC(c1ccccc1)c1ccc(C)cc1 + O[N+](=O)[O-] ⇌ C#CCC(c1ccc(C)cc1)c1ccc([N+](=O)[O-])cc1 + O", "heat_of_reaction_kcal_per_mol": -31.2}
{"reaction": "C#CCC(c1ccccc1)c1ccncc1 + [H][H] ⇌ C=CCC(c1ccccc1)c1ccncc1", "heat_of_reaction_kcal_per_mol": -40.3}
{"reaction": "C#CCC(c1ccccc1)c1ccncc1 + ClCl ⇌ C#CCC(c1ccncc1)c1ccc(Cl)cc1 + Cl", "heat_of_reaction_kcal_per_mol": -29.2}
{"reaction": "C#CCC(c1ccccc1)c1ccncc1 + ClCl ⇌ C#CCC(c1ccncc1)c1cccc(Cl)c1 + Cl", "heat_of_reaction_kcal_per_mol": -29.3}
{"reaction": "C#CCC(c1ccccc1)c1ccncc1 + O[N+](=O)[O-] ⇌ C#CCC(c1ccncc1)c1cccc([N+](=O)[O-])c1 + O", "heat_of_reaction_kcal_per_mol": -30.4}
{"reaction": "C=C(C)C(C#CC)c1ccccc1 + C=CC=C ⇌ CC#CC(c1ccccc1)C1(C)CC=CCC1", "heat_of_reaction_kcal_per_mol": -39.5}
{"reaction": "C=C(C)C(C#CC)c1ccccc1 + Cl ⇌ CC#CC(c1ccccc1)C(C)CCl", "heat_of_reaction_kcal_per_mol": -14.7}
{"reaction": "C=C(C)C(C#CC)c1ccccc1 + O[N+](=O)[O-] ⇌ C=C(C)C(C#CC)c1cccc([N+](=O)[O-])c1 + O", "heat_of_reaction_kcal_per_mol": -31.1}
{"reaction": "C=C(C)C(C#CC)c1ccccc1 + ClCl ⇌ C=C(CCl)C(C#CC)c1ccccc1 + Cl", "heat_of_reaction_kcal_per_mol": -28.0}
{"reaction": "C=C(C)C(F)c1ccccc1 + Br ⇌ CC(C)(Br)C(F)c1ccccc1", "heat_of_reaction_kcal_per_mol": -18.5}
{"reaction": "C=C(C)C(F)c1ccccc1 + ClCl ⇌ C=C(C)C(F)(Cl)c1ccccc1 + Cl", "heat_of_reaction_kcal_per_mol": -29.6}
{"reaction": "C=C(C)C(F)c1ccccc1 + O[N+](=O)[O-] ⇌ C=C(C)C(F)c1cccc([N+](=O)[O-])c1 + O", "heat_of_reaction_kcal_per_mol": -30.4}
{"reaction": "C=C(C)C(F)c1ccccc1 + C=CC=C ⇌ CC1(C(F)c2ccccc2)CC=CCC1", "heat_of_reaction_kcal_per_mol": -39.4}
{"reaction": "C=C(C)C(c1ccccc1)S(C)=O + O[N+](=O)[O-] ⇌ C=C(C)C(c1ccccc1[N+](=O)[O-])S(C)=O + O", "heat_of_reaction_kcal_per_mol": -28.5}
{"reaction": "C=C(C)C(c1ccccc1)S(C)=O + C ⇌ C=CC(c1ccccc1)S(C)=O + CC", "heat_of_reaction_kcal_per_mol": 4.9}
{"reaction": "C=C(C)C(c1ccccc1)S(C)=O + O ⇌ CC(CO)C(c1ccccc1)S(C)=O", "heat_of_reaction_kcal_per_mol": -10.7}
{"reaction": "C=C(C)C(c1ccccc1)S(C)=O + C=CC=C ⇌ CS(=O)C(c1ccccc1)C1(C)CC=CCC1", "heat_of_reaction_kcal_per_mol": -38.8}